**Vibrations, calculated (gas phase, harmonic)**

CC(=O)Oc1cc(N)ccc1C(C)C, C11H15NO2

Vibrational wavenumbers, cm⁻¹: 43, 60, 64, 83, 85, 105, 185, 217, 242, 253, 265, 267, 275, 322, 345, 414, 423, 489, 499, 526, 574, 590, 611, 653, 690, 722, 741, 790, 830, 857, 912, 919, 934, 961, 974, 984, 1033, 1069, 1076, 1100, 1132, 1143, 1185, 1186, 1234, 1257, 1297, 1322, 1335, 1347, 1385, 1401, 1408, 1421, 1479, 1482, 1488, 1494, 1497, 1510, 1516, 1553, 1633, 1660, 1682, 1816, 3030, 3033, 3057, 3064, 3100, 3108, 3116, 3128, 3142, 3172, 3182, 3188, 3189, 3565, 3667
Zero-point energy: 639 kJ/mol
Entropy at 298.15 K (vibrations below 60 cm^-1 counted as 60): 506.9 J/(mol K)
Rotational constants (GHz): 0.847, 0.584, 0.399

CC(=O)Oc1cc(S)ccc1C#N, C9H7NO2S

Vibrational wavenumbers, cm⁻¹: 46, 57, 87, 98, 102, 136, 150, 216, 233, 266, 326, 351, 407, 430, 501, 521, 580, 583, 611, 636, 688, 729, 770, 829, 857, 904, 938, 961, 971, 1030, 1071, 1103, 1147, 1215, 1228, 1258, 1293, 1311, 1409, 1445, 1480, 1486, 1524, 1602, 1652, 1839, 2281, 2719, 3067, 3145, 3187, 3197, 3204, 3215
Zero-point energy: 365 kJ/mol
Entropy at 298.15 K (vibrations below 60 cm^-1 counted as 60): 474.5 J/(mol K)
Rotational constants (GHz): 1.293, 0.453, 0.360

CC(=O)Oc1ccc(C(C)C)cc1CO, C12H16O3

Vibrational wavenumbers, cm⁻¹: 30, 43, 56, 82, 84, 116, 126, 166, 186, 227, 239, 262, 269, 307, 336, 362, 420, 436, 472, 501, 525, 535, 580, 614, 638, 662, 713, 772, 792, 844, 893, 918, 932, 937, 951, 970, 974, 989, 1032, 1063, 1072, 1091, 1137, 1141, 1156, 1195, 1214, 1230, 1264, 1272, 1302, 1328, 1351, 1376, 1379, 1403, 1411, 1422, 1443, 1461, 1479, 1487, 1492, 1498, 1510, 1513, 1522, 1537, 1636, 1661, 1801, 3026, 3032, 3033, 3035, 3067, 3102, 3106, 3111, 3116, 3119, 3144, 3168, 3177, 3186, 3204, 3774
Zero-point energy: 683 kJ/mol
Entropy at 298.15 K (vibrations below 60 cm^-1 counted as 60): 525.0 J/(mol K)
Rotational constants (GHz): 1.229, 0.339, 0.299